## Calculated bond strengths (isolated molecules, 298.15 K, some bonds left out, from a machine-learned potential, ±0.4 kcal/mol)

### C=CC(N)C(=O)OCF

bond  radicals formed           bond dissociation enthalpy (kcal/mol)
C-N   C=C[CH]C(=O)OCF + [NH2]   67.4
C-H   C=C[C](N)C(=O)OCF + [H]   70.3
C-C   C=C[CH]N + O=[C]OCF       70.9
C-C   [CH]=C + N[CH]C(=O)OCF    79.6
C-O   C=CC(N)[C]=O + [O]CF      93.8
C-H   C=CC(N)C(=O)O[CH]F + [H]  102.5
N-H   C=CC([NH])C(=O)OCF + [H]  102.5
C-H   C=[C]C(N)C(=O)OCF + [H]   110.7
C-H   [CH]=CC(N)C(=O)OCF + [H]  111.9
C-F   [CH2]OC(=O)C(N)C=C + [F]  115.6

### CCC[SiH3]

bond  radicals formed       bond dissociation enthalpy (kcal/mol)
C-Si  [CH2]CC + [SiH3]      85.5
C-C   [CH2]C + [CH2][SiH3]  85.8
C-C   [CH3] + [CH2]C[SiH3]  87.1
Si-H  CCC[SiH2] + [H]       92.5
C-H   C[CH]C[SiH3] + [H]    96.6
C-H   CC[CH][SiH3] + [H]    97.8
C-H   [CH2]CC[SiH3] + [H]   101.5

### CC(CO)S(C)=O

bond  radicals formed         bond dissociation enthalpy (kcal/mol)
C-S   CC(CO)[S]=O + [CH3]     55.6
C-S   C[CH]CO + C[S]=O        56.2
C-C   C[CH]S(C)=O + [CH2]O    87.2
C-C   [CH3] + CS(=O)[CH]CO    89.1
C-H   CC([CH]O)S(C)=O + [H]   91.4
C-O   [CH2]C(C)S(C)=O + [OH]  95.7
C-H   C[C](CO)S(C)=O + [H]    97.7
C-H   [CH2]C(CO)S(C)=O + [H]  100.2
C-H   [CH2]S(=O)C(C)CO + [H]  101.2
O-H   CC(C[O])S(C)=O + [H]    107.6

### C=CCC(=O)C=C

bond  radicals formed         bond dissociation enthalpy (kcal/mol)
C-C   [CH2]C=C + C=C[C]=O     68.4
C-H   C=C[CH]C(=O)C=C + [H]   80.8
C-C   [CH]=C + [CH2]C(=O)C=C  94.5
C-C   C=CC[C]=O + [CH]=C      95.0
C-H   C=[C]CC(=O)C=C + [H]    108.1
C-H   C=[C]C(=O)CC=C + [H]    108.4
C-H   [CH]=CC(=O)CC=C + [H]   110.4
C-H   [CH]=CCC(=O)C=C + [H]   111.1

### C#CC=CC=C

bond  radicals formed     bond dissociation enthalpy (kcal/mol)
C-H   C#CC=C[C]=C + [H]   97.4
C-H   C#C[C]=CC=C + [H]   102.3
C-H   C#CC=[C]C=C + [H]   104.9
C-H   [CH]=CC=CC#C + [H]  111.7
C-C   [CH]=CC#C + [CH]=C  118.8
C-H   [C]#CC=CC=C + [H]   128.4
C-C   [C]#C + [CH]=CC=C   139.6

### COc1cncs1

bond  radicals formed      bond dissociation enthalpy (kcal/mol)
C-O   [CH3] + [O]c1cncs1   51.8
C-H   [CH2]Oc1cncs1 + [H]  98.7
C-O   C[O] + [c]1cncs1     102.4
C-H   COc1cn[c]s1 + [H]    110.4
C-H   COc1[c]ncs1 + [H]    114.6

### CC(C)N1CCCO1

bond  radicals formed         bond dissociation enthalpy (kcal/mol)
C-N   C[CH]C + C1C[N]OC1      65.9
C-C   [CH3] + C[CH]N1CCCO1    85.5
C-H   CC(C)N1CC[CH]O1 + [H]   94.2
C-H   CC(C)N1[CH]CCO1 + [H]   94.6
C-H   C[C](C)N1CCCO1 + [H]    94.7
C-H   CC(C)N1C[CH]CO1 + [H]   99.4
C-H   [CH2]C(C)N1CCCO1 + [H]  102.9

### CC(=O)CC(C)(C)F

bond  radicals formed            bond dissociation enthalpy (kcal/mol)
C-C   [CH2]C(C)=O + C[C](C)F     84.0
C-C   C[C]=O + [CH2]C(C)(C)F     84.4
C-C   [CH3] + CC(C)(F)C[C]=O     84.7
C-C   C[C](F)CC(C)=O + [CH3]     90.7
C-H   CC(=O)[CH]C(C)(C)F + [H]   93.6
C-H   [CH2]C(=O)CC(C)(C)F + [H]  96.2
C-H   [CH2]C(C)(F)CC(C)=O + [H]  103.5
C-F   C[C](C)CC(C)=O + [F]       115.5